Reaction energies (calculated, gas phase, 298.15 K, from a machine-learned potential, ±0.03 eV)

reaction: type; heat of reaction (eV)
- CCc1ccnc(O)n1 + ClCl (chlorine) → Oc1nccc(CCCl)n1 + Cl (hydrogen chloride): chlorination of a saturated carbon; -1.244
- CCc1ccnc(O)n1 + ClCl (chlorine) → CC(Cl)c1ccnc(O)n1 + Cl (hydrogen chloride): chlorination of a saturated carbon; -1.267
- CCc1ccnc(O)n1 + ClCl (chlorine) → CCc1nc(O)ncc1Cl + Cl (hydrogen chloride): chlorination of the aromatic ring; -1.179
- CCc1ccnc(O)n1 + O[N+](=O)[O-] (nitric acid) → CCc1nc(O)ncc1[N+](=O)[O-] + O (water): nitration of the aromatic ring with nitric acid; -1.097